Bonds broken and formed, calculated (gas phase, 298.15 K, bond dissociation enthalpies in kcal/mol, ±0.6 kcal/mol)

C#CCc1cccc(C=CC(F)(F)F)c1 + [H][H] → FC(F)(F)C=Cc1ccccc1 + C#CC; broken C-C in C#CCc1cccc(C=CC(F)(F)F)c1 91.6, H-H in [H][H] 104.1; formed C-H in FC(F)(F)C=Cc1ccccc1 112.9, C-H in C#CC 91.5; ΔH 195.7 - 204.4 = -8.7 kcal/mol

C#Cc1cccc(C=CCC(=O)O)c1 + N → NC=CCC(=O)O + C#Cc1ccccc1; broken C-C in C#Cc1cccc(C=CCC(=O)O)c1 117.0, N-H in N 107.2; formed C-N in NC=CCC(=O)O 104.3, C-H in C#Cc1ccccc1 112.9; ΔH 224.2 - 217.2 = 7.0 kcal/mol

C#Cc1cccc(C=CP(C)C)c1 + CCl → CC=CP(C)C + C#Cc1cccc(Cl)c1; broken C-C in C#Cc1cccc(C=CP(C)C)c1 115.7, C-Cl in CCl 83.6; formed C-C in CC=CP(C)C 100.5, C-Cl in C#Cc1cccc(Cl)c1 96.6; ΔH 199.3 - 197.1 = 2.2 kcal/mol